## Enthalpies of isomers, computed (isolated molecules, 298.15 K)

### C15H14 (±0.7 kcal/mol)

{"isomer": "C=C(C)c1ccc(-c2ccccc2)cc1", "relative_enthalpy_kcal_per_mol": 0.0}
{"isomer": "C=C(C)c1cccc(-c2ccccc2)c1", "relative_enthalpy_kcal_per_mol": 0.1}
{"isomer": "C=C(Cc1ccccc1)c1ccccc1", "relative_enthalpy_kcal_per_mol": 4.3}
{"isomer": "c1ccc(-c2ccccc2C2CC2)cc1", "relative_enthalpy_kcal_per_mol": 11.5}
{"isomer": "C1=C[C@@H]2C(=C1)C=C[C@H]2Cc1ccccc1", "relative_enthalpy_kcal_per_mol": 28.6}
{"isomer": "CC#C[C@H]1C=C[C@@H](c2ccccc2)C=C1", "relative_enthalpy_kcal_per_mol": 51.8}
{"isomer": "C#C/C=C/C=C/C=C/Cc1ccccc1", "relative_enthalpy_kcal_per_mol": 63.4}
{"isomer": "C#CC/C=C/C=C/C=C/c1ccccc1", "relative_enthalpy_kcal_per_mol": 63.4}

### C9H15F2NO (±0.2 kcal/mol)

{"isomer": "CC(=O)N[C@H]1CC[C@H](C(F)F)CC1", "relative_enthalpy_kcal_per_mol": 0.0}
{"isomer": "CC(=O)N[C@H]1CC[C@@H](C(F)F)CC1", "relative_enthalpy_kcal_per_mol": 0.9}

### C6H10N4O (±0.5 kcal/mol)

{"isomer": "CC(=O)Nc1nc(CN)c[nH]1", "relative_enthalpy_kcal_per_mol": 0.0}
{"isomer": "CC(=O)Nc1c[nH]c(CN)n1", "relative_enthalpy_kcal_per_mol": 1.0}
{"isomer": "CCc1nc(NC(C)=O)n[nH]1", "relative_enthalpy_kcal_per_mol": 4.5}
{"isomer": "CC(=O)C(C)(C)c1nn[nH]n1", "relative_enthalpy_kcal_per_mol": 40.7}
{"isomer": "CN(C)c1ccnc(NO)n1", "relative_enthalpy_kcal_per_mol": 50.6}
{"isomer": "C=CN(OCC)c1nc[nH]n1", "relative_enthalpy_kcal_per_mol": 79.9}